Bond dissociation enthalpy by substituent, computed (gas phase, 298.15 K, from a machine-learned potential, ±0.02 eV)

substituent	molecule	product	bond dissociation enthalpy (eV)
vinyl	C=CC(N)C(=O)O	C=C[CH]C(=O)O + [NH2]	2.920
propynyl	CC#CC(N)C(=O)O	CC#C[CH]C(=O)O + [NH2]	2.996
4-fluorophenyl	NC(C(=O)O)c1ccc(F)cc1	[NH2] + O=C(O)[CH]c1ccc(F)cc1	3.010
4-nitrophenyl	NC(C(=O)O)c1ccc([N+](=O)[O-])cc1	[NH2] + O=C(O)[CH]c1ccc([N+](=O)[O-])cc1	3.042
acetamido	CC(=O)NC(N)C(=O)O	CC(=O)N[CH]C(=O)O + [NH2]	3.242
silyl	NC([SiH3])C(=O)O	[NH2] + O=C(O)[CH][SiH3]	3.424
methyl	alanine (CC(N)C(=O)O)	C[CH]C(=O)O + [NH2]	3.451
phenoxy	NC(Oc1ccccc1)C(=O)O	[NH2] + O=C(O)[CH]Oc1ccccc1	3.467
tert-butyl	CC(C)(C)C(N)C(=O)O	CC(C)(C)[CH]C(=O)O + [NH2]	3.477
acetyl	CC(=O)C(N)C(=O)O	CC(=O)[CH]C(=O)O + [NH2]	3.479
ethyl	CCC(N)C(=O)O	CC[CH]C(=O)O + [NH2]	3.480
carboxymethyl	NC(CC(=O)O)C(=O)O	[NH2] + O=C(O)[CH]CC(=O)O	3.549
dihydroxyboryl	NC(B(O)O)C(=O)O	[NH2] + O=C(O)[CH]B(O)O	3.563
benzyl	NC(Cc1ccccc1)C(=O)O	[NH2] + O=C(O)[CH]Cc1ccccc1	3.564
H	glycine (NCC(=O)O)	[NH2] + [CH2]C(=O)O	3.575
chloro	NC(Cl)C(=O)O	[NH2] + O=C(O)[CH]Cl	3.608
acetoxy	CC(=O)OC(N)C(=O)O	CC(=O)O[CH]C(=O)O + [NH2]	3.617
difluoromethyl	NC(C(=O)O)C(F)F	[NH2] + O=C(O)[CH]C(F)F	3.677
methylsulfonyl	CS(=O)(=O)C(N)C(=O)O	CS(=O)(=O)[CH]C(=O)O + [NH2]	3.777
nitro	NC(C(=O)O)[N+](=O)[O-]	[NH2] + O=C(O)[CH][N+](=O)[O-]	3.804

substituent	molecule	product	bond dissociation enthalpy (eV)
H	isopropenylbenzene (C=C(C)c1ccccc1)	C=C(C)c1c[c]ccc1 + [H]	4.860
benzyl	C=C(C)c1cccc(Cc2ccccc2)c1	C=C(C)c1c[c]cc(Cc2ccccc2)c1 + [H]	4.873
dihydroxyboryl	C=C(C)c1cccc(B(O)O)c1	C=C(C)c1c[c]cc(B(O)O)c1 + [H]	4.873
acetamido	C=C(C)c1cccc(NC(C)=O)c1	C=C(C)c1c[c]cc(NC(C)=O)c1 + [H]	4.884
chloromethyl	C=C(C)c1cccc(CCl)c1	C=C(C)c1c[c]cc(CCl)c1 + [H]	4.888
ethynyl	C#Cc1cccc(C(=C)C)c1	C#Cc1c[c]cc(C(=C)C)c1 + [H]	4.889